# Proton affinities, calculated (gas phase, 298.15 K, ±0.02 eV)

## NCCC[SiH3]

| ion formed | atom | proton affinity (eV) |
| --- | --- | --- |
| [NH3+]CCC[SiH3] | N | 9.496 |

## COC(=O)C=C(C)O

| ion formed | atom | proton affinity (eV) |
| --- | --- | --- |
| COC(=[OH+])C=C(C)O | O | 8.906 |
| C[OH+]C(=O)C=C(C)O | O | 7.948 |

## OB(O)n1cnnc1O

| ion formed | atom | proton affinity (eV) |
| --- | --- | --- |
| OB(O)n1cn[nH+]c1O | N | 9.692 |
| OB(O)n1c[nH+]nc1O | N | 9.599 |
| OB(O)n1cnnc1[OH2+] | O | 7.219 |

## NCN1CCOCC1

| ion formed | atom | proton affinity (eV) |
| --- | --- | --- |
| NC[NH+]1CCOCC1 | N | 9.951 |
| [NH3+]CN1CCOCC1 | N | 9.547 |